**Vibrations, calculated (isolated molecules, harmonic)**

**CO/C=C/[C@@H]1C[C@@H]1B(O)O, C6H11BO3**

Harmonic vibrations (cm^-1): 39, 64, 77, 128, 189, 202, 267, 293, 328, 364, 401, 435, 511, 527, 583, 607, 684, 743, 822, 841, 882, 922, 962, 968, 994, 1013, 1036, 1065, 1078, 1126, 1169, 1184, 1216, 1240, 1246, 1278, 1301, 1354, 1415, 1425, 1452, 1478, 1499, 1501, 1518, 1710, 3018, 3084, 3137, 3142, 3156, 3156, 3192, 3211, 3236, 3855, 3900
Zero-point energy: 109.0 kcal/mol
Entropy at 298.15 K (vibrations below 60 cm^-1 counted as 60): 430.3 J/(mol K)
Rotational constants (GHz): 2.031, 0.704, 0.605

**CO/C=C/[C@@H]1C[C@H]1B(O)O, C6H11BO3**

Harmonic vibrations (cm^-1): 45, 58, 86, 96, 167, 219, 254, 278, 305, 349, 428, 492, 500, 511, 564, 624, 691, 762, 815, 846, 899, 914, 968, 977, 1007, 1024, 1035, 1076, 1086, 1114, 1153, 1184, 1206, 1240, 1258, 1262, 1321, 1362, 1390, 1417, 1460, 1476, 1502, 1503, 1517, 1706, 3020, 3086, 3142, 3149, 3151, 3159, 3182, 3205, 3241, 3866, 3896
Zero-point energy: 109.0 kcal/mol
Entropy at 298.15 K (vibrations below 60 cm^-1 counted as 60): 433.4 J/(mol K)
Rotational constants (GHz): 3.563, 0.491, 0.467

**CO/C=C\[C@@H]1C[C@@H]1B(O)O, C6H11BO3**

Harmonic vibrations (cm^-1): 27, 38, 54, 112, 145, 174, 190, 266, 340, 360, 381, 480, 510, 556, 596, 666, 693, 740, 767, 826, 870, 909, 931, 980, 981, 1015, 1034, 1067, 1082, 1132, 1156, 1180, 1185, 1221, 1243, 1279, 1295, 1355, 1418, 1447, 1456, 1491, 1502, 1505, 1515, 1723, 3017, 3082, 3138, 3143, 3152, 3158, 3189, 3211, 3236, 3858, 3899
Zero-point energy: 108.6 kcal/mol
Entropy at 298.15 K (vibrations below 60 cm^-1 counted as 60): 439.9 J/(mol K)
Rotational constants (GHz): 2.479, 0.596, 0.564

**O=C(Cc1ccncc1)NCCl, C8H9ClN2O**

Harmonic vibrations (cm^-1): 11, 25, 54, 69, 99, 223, 295, 320, 338, 382, 406, 504, 528, 597, 625, 658, 678, 717, 762, 810, 853, 878, 890, 939, 984, 1007, 1009, 1037, 1092, 1106, 1142, 1194, 1236, 1244, 1249, 1272, 1282, 1330, 1346, 1371, 1446, 1468, 1480, 1532, 1551, 1610, 1648, 1766, 3067, 3119, 3126, 3173, 3176, 3190, 3193, 3203, 3622
Zero-point energy: 102.8 kcal/mol
Entropy at 298.15 K (vibrations below 60 cm^-1 counted as 60): 447.9 J/(mol K)
Rotational constants (GHz): 1.332, 0.459, 0.392

**CC(C)c1cc(S(N)(=O)=O)[nH]c1OCc1nnno1, C9H13N5O4S**

Harmonic vibrations (cm^-1): 14, 22, 34, 36, 65, 71, 100, 132, 140, 148, 182, 210, 234, 250, 257, 263, 311, 332, 342, 373, 399, 436, 453, 499, 544, 572, 583, 590, 612, 638, 650, 666, 686, 698, 726, 745, 757, 849, 882, 908, 932, 973, 976, 995, 1039, 1049, 1065, 1071, 1092, 1098, 1136, 1144, 1156, 1193, 1210, 1234, 1304, 1317, 1348, 1352, 1371, 1403, 1414, 1422, 1431, 1450, 1455, 1476, 1489, 1491, 1497, 1508, 1515, 1522, 1588, 1591, 1639, 3030, 3033, 3036, 3045, 3105, 3109, 3112, 3119, 3121, 3258, 3534, 3585, 3649
Zero-point energy: 151.7 kcal/mol
Entropy at 298.15 K (vibrations below 60 cm^-1 counted as 60): 591.8 J/(mol K)
Rotational constants (GHz): 0.377, 0.267, 0.171

**CO/C(CC(F)(F)F)=N/CCl, C5H7ClF3NO**

Harmonic vibrations (cm^-1): 36, 54, 82, 101, 125, 190, 216, 227, 271, 332, 369, 416, 495, 538, 544, 574, 666, 726, 738, 858, 867, 933, 1007, 1045, 1118, 1144, 1186, 1191, 1228, 1243, 1275, 1311, 1328, 1367, 1396, 1479, 1486, 1492, 1507, 1533, 1720, 3065, 3095, 3102, 3148, 3163, 3171, 3181
Zero-point energy: 80.5 kcal/mol
Entropy at 298.15 K (vibrations below 60 cm^-1 counted as 60): 448.6 J/(mol K)
Rotational constants (GHz): 1.092, 0.687, 0.486